## Geometry (computed, gas phase, Å, at the energy minimum)

25
C9H9NO5S
C 0.768 2.287 -3.029
C -0.260 -0.022 1.087
O 1.533 1.791 1.562
H 1.812 1.888 -0.886
C -1.227 -2.575 1.568
H 0.557 2.768 -4.819
C 1.104 -3.438 1.827
C -2.111 -1.535 1.336
N 0.887 1.489 -0.770
H 2.169 -3.146 1.826
C -0.026 1.783 -1.855
H -0.751 2.553 -1.581
S 0.362 1.596 0.773
O -0.005 2.423 -4.114
H -2.303 0.581 0.929
H -1.576 -3.580 1.760
H -0.580 0.895 -2.162
H 1.704 -0.861 1.338
O 0.772 -4.583 2.027
O -0.752 2.488 0.845
C 0.150 -2.335 1.568
O 1.941 2.548 -3.001
C 0.639 -1.058 1.329
C -1.630 -0.247 1.095
H -3.176 -1.714 1.346

Structure: O=Cc1cccc(S(=O)(=O)NCC(=O)O)c1

29
C11H13NO3S
S -0.165 1.304 1.894
H 1.047 -3.373 -0.297
C -1.781 0.918 -0.281
C 1.797 -3.297 0.476
H 2.164 -4.241 0.847
H 2.646 -1.456 -0.425
O 0.539 2.461 2.337
O -1.296 0.781 2.586
C -2.148 1.115 -1.609
C 2.761 -2.146 0.400
H 0.225 3.360 -2.518
C 0.047 2.475 -0.572
O -3.695 0.472 -3.296
H 1.827 0.440 1.470
H 1.993 -2.352 2.465
H -2.352 0.261 0.362
C 1.681 -2.162 1.448
C -0.678 1.596 0.227
C -3.321 0.391 -2.150
C -0.331 2.670 -1.898
N 0.936 0.107 1.815
C 0.537 -1.206 1.304
H 3.779 -2.314 0.715
H -1.735 2.125 -3.444
H -3.851 -0.250 -1.423
C -1.422 1.989 -2.419
H 0.240 -1.151 0.249
H -0.326 -1.530 1.884
H 0.882 3.013 -0.146

Structure: O=Cc1cccc(S(=O)(=O)NCC2CC2)c1

30
C13H12BrNO2S
Br -3.602 0.640 0.992
C 1.875 0.402 0.642
C 3.744 1.665 -0.236
C 4.059 2.107 1.044
C 0.415 -1.513 1.336
C 0.715 -0.491 0.429
H 1.059 -1.663 2.193
C -0.106 -0.330 -0.685
C -1.494 -2.189 0.029
C -4.210 0.348 -0.874
H 0.095 0.452 -1.404
O -3.160 -1.987 -2.328
O -1.469 -0.442 -3.334
N -3.187 0.422 -1.848
H -2.344 -2.831 -0.147
H -4.665 -0.634 -0.890
C -1.198 -1.171 -0.867
H -4.943 1.129 -1.033
C 2.200 0.852 1.924
C 3.283 1.699 2.124
H -0.873 -3.148 1.843
H 4.346 1.973 -1.079
H 4.901 2.766 1.199
H 2.432 0.463 -1.432
H -2.698 1.300 -1.946
S -2.262 -0.885 -2.238
H 1.585 0.557 2.764
C 2.659 0.819 -0.436
C -0.670 -2.356 1.137
H 3.515 2.047 3.120

Structure: O=S(=O)(NCBr)c1cccc(-c2ccccc2)c1

20
C7H7Br2NO2S
H -0.039 -2.566 1.641
C -0.380 -0.012 -2.362
H 0.004 0.158 2.784
C -0.537 2.133 -1.295
H -0.914 -2.065 3.119
C -0.538 -1.753 2.154
H -0.876 3.159 -1.305
C 0.197 1.656 -0.218
H 0.709 -1.535 -1.291
H -1.405 1.668 -3.209
C -0.834 1.301 -2.370
O 2.243 0.756 1.737
N 0.346 -0.657 2.297
H 0.448 2.296 0.615
O 2.061 -1.552 0.784
C 0.353 -0.516 -1.298
Br -2.175 -1.363 1.105
C 0.624 0.332 -0.231
Br -0.772 -1.137 -3.823
S 1.487 -0.306 1.165

Structure: O=S(=O)(NCBr)c1cccc(Br)c1